Conformers, calculated (gas phase, atoms numbered as in the SMILES, hydrogens last, from a machine-learned potential, ±0.1 kcal/mol):

C=C(CO/C=C/c1ccc([N+](=O)[O-])cc1)B(O)O

| conformer | shape | relative energy (kcal/mol) |
| --- | --- | --- |
| 1 | C1-C2-C3-O4 132°; C2-C3-O4-C5 -180°; C3-O4-C5-C6 0°; C5-C6-C7-C8 -174°; C9-C10-N11-O12 0° | 0.00 |
| 2 | C1-C2-C3-O4 131°; C2-C3-O4-C5 -71°; C3-O4-C5-C6 167°; C5-C6-C7-C8 -15°; C9-C10-N11-O12 180° | 0.49 |
| 3 | C1-C2-C3-O4 3°; C2-C3-O4-C5 82°; C3-O4-C5-C6 -6°; C5-C6-C7-C8 -176°; C9-C10-N11-O12 -2° | 1.70 |

CC(C)(C)c1cnc(C(=O)S)n1[C@@H](Cl)Oc1ncno1

| conformer | shape | relative energy (kcal/mol) |
| --- | --- | --- |
| 1 | C1-C2-C5-C6 -133°; N7-C8-C9-O10 -178°; C8-C9-S11-H31 0°; C8-N12-C13-Cl14 94°; N12-C13-O15-C16 157° | 0.00 |
| 2 | C1-C2-C5-C6 -138°; N7-C8-C9-O10 171°; C8-C9-S11-H31 2°; C8-N12-C13-Cl14 102°; N12-C13-O15-C16 80° | 0.17 |
| 3 | C1-C2-C5-C6 1°; N7-C8-C9-O10 -180°; C8-C9-S11-H31 0°; C8-N12-C13-Cl14 -65°; N12-C13-O15-C16 154° | 0.49 |
| 4 | C1-C2-C5-C6 138°; N7-C8-C9-O10 168°; C8-C9-S11-H31 2°; C8-N12-C13-Cl14 127°; N12-C13-O15-C16 72° | 0.55 |
| 5 | C1-C2-C5-C6 -19°; N7-C8-C9-O10 172°; C8-C9-S11-H31 180°; C8-N12-C13-Cl14 102°; N12-C13-O15-C16 80° | 0.64 |

CC#CC[C@@H](CO)c1ccc(F)cc1

| conformer | shape | relative energy (kcal/mol) |
| --- | --- | --- |
| 1 | C3-C4-C5-C6 63°; C4-C5-C6-O7 -176°; C5-C6-O7-H23 -59°; C4-C5-C8-C9 123° | 0.00 |
| 2 | C3-C4-C5-C6 175°; C4-C5-C6-O7 -177°; C5-C6-O7-H23 -57°; C4-C5-C8-C9 121° | 0.15 |
| 3 | C3-C4-C5-C6 59°; C4-C5-C6-O7 -75°; C5-C6-O7-H23 54°; C4-C5-C8-C9 118° | 0.17 |
| 4 | C3-C4-C5-C6 -59°; C4-C5-C6-O7 -173°; C5-C6-O7-H23 -58°; C4-C5-C8-C9 105° | 0.37 |
| 5 | C3-C4-C5-C6 173°; C4-C5-C6-O7 -59°; C5-C6-O7-H23 -70°; C4-C5-C8-C9 117° | 0.92 |

O=C(Nc1cnnnc1)c1ccc2c(c1)[C@@H]1CCCC[C@@H]1S2

| conformer | shape | relative energy (kcal/mol) |
| --- | --- | --- |
| 1 | O1-C2-N3-C4 1°; C2-N3-C4-C5 10°; O1-C2-C10-C11 -156°; C14 on C16 axial; S22 on C21 equatorial | 0.00 |
| 2 | O1-C2-N3-C4 -1°; C2-N3-C4-C5 172°; O1-C2-C10-C11 157°; C14 on C16 axial; S22 on C21 equatorial | 0.12 |
| 3 | O1-C2-N3-C4 -1°; C2-N3-C4-C5 -11°; O1-C2-C10-C11 155°; C14 on C16 equatorial; S22 on C21 axial | 0.44 |
| 4 | O1-C2-N3-C4 1°; C2-N3-C4-C5 -168°; O1-C2-C10-C11 -155°; C14 on C16 equatorial; S22 on C21 axial | 0.49 |
| 5 | O1-C2-N3-C4 2°; C2-N3-C4-C5 -173°; O1-C2-C10-C11 21°; C14 on C16 equatorial; S22 on C21 axial | 0.87 |

O=C(Nc1cnnnc1)c1ccc2c(c1)[C@@H]1CCCC[C@H]1S2

| conformer | shape | relative energy (kcal/mol) |
| --- | --- | --- |
| 1 | O1-C2-N3-C4 1°; C2-N3-C4-C5 7°; O1-C2-C10-C11 -157°; C14 on C16 equatorial; S22 on C21 equatorial | 0.00 |
| 2 | O1-C2-N3-C4 -1°; C2-N3-C4-C5 -8°; O1-C2-C10-C11 157°; C14 on C16 equatorial; S22 on C21 equatorial | 0.06 |
| 3 | O1-C2-N3-C4 -1°; C2-N3-C4-C5 -12°; O1-C2-C10-C11 -23°; C14 on C16 equatorial; S22 on C21 equatorial | 0.51 |
| 4 | O1-C2-N3-C4 -155°; C2-N3-C4-C5 -163°; O1-C2-C10-C11 36°; C14 on C16 equatorial; S22 on C21 equatorial | 3.55 |
| 5 | O1-C2-N3-C4 152°; C2-N3-C4-C5 166°; O1-C2-C10-C11 -35°; C14 on C16 equatorial; S22 on C21 equatorial | 4.08 |

O=C[C@@]1(Cl)CC[C@@H](Br)SC[C@H]1C#Cc1ccc2cc(Br)ccc2c1

| conformer | shape | relative energy (kcal/mol) |
| --- | --- | --- |
| 1 | O1-C2-C3-Cl4 144° | 0.00 |
| 2 | O1-C2-C3-Cl4 -113° | 0.03 |
| 3 | O1-C2-C3-Cl4 -112° | 0.14 |
| 4 | O1-C2-C3-Cl4 -14° | 1.23 |